# Bond strengths, computed (gas phase, 298.15 K, ±0.5 kcal/mol)

## NCCNC(=O)NCF

bond: radicals formed | bond dissociation enthalpy (kcal/mol)
- C-F: [CH2]NC(=O)NCCN + fluorine atom ([F]) | 110.7
- N-H: NCC[N]C(=O)NCF + hydrogen atom ([H]) | 104.8
- N-H: NCCNC(=O)[N]CF + hydrogen atom ([H]) | 104.3
- N-H: [NH]CCNC(=O)NCF + hydrogen atom ([H]) | 99.6
- C-H: NCCNC(=O)N[CH]F + hydrogen atom ([H]) | 99.5
- C-N: [NH]C(=O)NCCN + [CH2]F | 96.8
- C-N: [NH]CCN + O=[C]NCF | 96.6
- C-N: [CH2]CN + [NH]C(=O)NCF | 94.6
- C-N: NCCN[C]=O + [NH]CF | 94.0
- C-H: N[CH]CNC(=O)NCF + hydrogen atom ([H]) | 93.8
- C-H: NC[CH]NC(=O)NCF + hydrogen atom ([H]) | 92.8
- C-N: amino radical ([NH2]) + [CH2]CNC(=O)NCF | 88.2
- C-C: [CH2]N + [CH2]NC(=O)NCF | 78.9

## NCCNC(=O)NCN

- N-H: NCCNC(=O)[N]CN + hydrogen atom ([H]) | 103.2
- N-H: NCC[N]C(=O)NCN + hydrogen atom ([H]) | 103.1
- N-H: [NH]CNC(=O)NCCN + hydrogen atom ([H]) | 101.2
- N-H: [NH]CCNC(=O)NCN + hydrogen atom ([H]) | 98.6
- C-H: NC[CH]NC(=O)NCN + hydrogen atom ([H]) | 93.7
- C-N: [NH]CCN + NCN[C]=O | 93.6
- C-N: NCCN[C]=O + [NH]CN | 93.0
- C-H: N[CH]CNC(=O)NCN + hydrogen atom ([H]) | 92.8
- C-H: N[CH]NC(=O)NCCN + hydrogen atom ([H]) | 92.1
- C-N: [CH2]CN + [NH]C(=O)NCN | 91.6
- C-N: amino radical ([NH2]) + [CH2]CNC(=O)NCN | 87.1
- C-N: [NH]C(=O)NCCN + [CH2]N | 86.0
- C-N: [CH2]NC(=O)NCCN + amino radical ([NH2]) | 82.2
- C-C: [CH2]N + [CH2]NC(=O)NCN | 77.0

## NCCNC(=O)NCO

- O-H: NCCNC(=O)NC[O] + hydrogen atom ([H]) | 108.1
- N-H: NCC[N]C(=O)NCO + hydrogen atom ([H]) | 104.9
- N-H: NCCNC(=O)[N]CO + hydrogen atom ([H]) | 104.2
- N-H: [NH]CCNC(=O)NCO + hydrogen atom ([H]) | 99.8
- C-H: NCCNC(=O)N[CH]O + hydrogen atom ([H]) | 97.6
- C-N: [NH]CCN + O=[C]NCO | 97.4
- C-N: NCCN[C]=O + [NH]CO | 96.4
- C-O: [CH2]NC(=O)NCCN + hydroxyl radical ([OH]) | 94.6
- C-N: [CH2]CN + [NH]C(=O)NCO | 94.6
- C-N: [NH]C(=O)NCCN + [CH2]O | 94.2
- C-H: NC[CH]NC(=O)NCO + hydrogen atom ([H]) | 92.9
- C-H: N[CH]CNC(=O)NCO + hydrogen atom ([H]) | 91.4
- C-N: amino radical ([NH2]) + [CH2]CNC(=O)NCO | 88.2
- C-C: [CH2]N + [CH2]NC(=O)NCO | 78.5

## NCCNC(=O)NCS

- N-H: NCC[N]C(=O)NCS + hydrogen atom ([H]) | 102.1
- N-H: NCCNC(=O)[N]CS + hydrogen atom ([H]) | 100.8
- N-H: [NH]CCNC(=O)NCS + hydrogen atom ([H]) | 98.4
- C-N: [NH]CCN + O=[C]NCS | 94.9
- C-H: N[CH]CNC(=O)NCS + hydrogen atom ([H]) | 94.2
- C-N: NCCN[C]=O + [NH]CS | 92.8
- C-N: [CH2]CN + [NH]C(=O)NCS | 92.1
- C-H: NC[CH]NC(=O)NCS + hydrogen atom ([H]) | 91.6
- C-H: NCCNC(=O)N[CH]S + hydrogen atom ([H]) | 90.9
- C-N: amino radical ([NH2]) + [CH2]CNC(=O)NCS | 86.3
- S-H: NCCNC(=O)NC[S] + hydrogen atom ([H]) | 86.1
- C-N: [NH]C(=O)NCCN + [CH2]S | 84.2
- C-C: [CH2]N + [CH2]NC(=O)NCS | 76.6
- C-S: [CH2]NC(=O)NCCN + sulfanyl radical ([SH]) | 68.4

## NCNC(=O)NCC(N)=O

- N-H: [NH]C(=O)CNC(=O)NCN + hydrogen atom ([H]) | 114.9
- N-H: NC[N]C(=O)NCC(N)=O + hydrogen atom ([H]) | 104.1
- N-H: NCNC(=O)[N]CC(N)=O + hydrogen atom ([H]) | 103.3
- N-H: [NH]CNC(=O)NCC(N)=O + hydrogen atom ([H]) | 102.7
- C-N: NCNC(=O)NC[C]=O + amino radical ([NH2]) | 101.8
- C-N: [NH]CN + NC(=O)CN[C]=O | 96.5
- C-N: NCN[C]=O + [NH]CC(N)=O | 94.5
- C-H: N[CH]NC(=O)NCC(N)=O + hydrogen atom ([H]) | 92.7
- C-N: [NH]C(=O)NCN + [CH2]C(N)=O | 89.7
- C-N: [CH2]N + [NH]C(=O)NCC(N)=O | 88.5
- C-H: NCNC(=O)N[CH]C(N)=O + hydrogen atom ([H]) | 84.7
- C-N: amino radical ([NH2]) + [CH2]NC(=O)NCC(N)=O | 84.0
- C-C: [CH2]NC(=O)NCN + N[C]=O | 83.5

## NCNC(=O)NCC=O

- N-H: NCNC(=O)[N]CC=O + hydrogen atom ([H]) | 104.2
- N-H: NC[N]C(=O)NCC=O + hydrogen atom ([H]) | 102.2
- N-H: [NH]CNC(=O)NCC=O + hydrogen atom ([H]) | 100.5
- C-N: [NH]CN + O=[C]NCC=O | 93.8
- C-N: NCN[C]=O + [NH]CC=O | 93.6
- C-H: N[CH]NC(=O)NCC=O + hydrogen atom ([H]) | 91.4
- C-H: NCNC(=O)NC[C]=O + hydrogen atom ([H]) | 89.3
- C-N: [CH2]N + [NH]C(=O)NCC=O | 86.5
- C-N: [NH]C(=O)NCN + [CH2]C=O | 82.8
- C-N: amino radical ([NH2]) + [CH2]NC(=O)NCC=O | 81.8
- C-H: NCNC(=O)N[CH]C=O + hydrogen atom ([H]) | 77.6
- C-C: [CH2]NC(=O)NCN + formyl radical ([CH]=O) | 76.6